Electron affinities of radicals (calculated, gas phase, 298.15 K, ±2 kJ/mol)

radical	anion	electron affinity (kJ/mol)
N#CN1CC(S)[CH]C1=O	N#CN1CC(S)[CH-]C1=O	258.6
N#CN1CC(F)[CH]C1=O	N#CN1CC(F)[CH-]C1=O	293.6
N#CN1CC([S])CC1=O	N#CN1CC([S-])CC1=O	298.3